Conformers of C(=C/c1cccc2cccnc12)/c1ccccc1, calculated (gas phase, atoms numbered as in the SMILES, hydrogens last, from a machine-learned potential, ±0.004 eV)

conformer	shape	energy above the lowest (eV)
1	C1-C2-C3-C4 42°; C2-C1-C13-C14 -141°	0.000
2	C1-C2-C3-C4 44°; C2-C1-C13-C14 41°	0.001